Isomers (calculated, gas phase, 298.15 K)

**C9H8F3NO3S2 (±0.8 kcal/mol)**

| isomer | relative enthalpy (kcal/mol) |
| --- | --- |
| O=[N+]([O-])c1ccc(CSSCOC(F)(F)F)cc1 | 31.9 |
| O=S(=O)(c1ccnc(C(F)(F)F)c1)[C@H]1OCCS1 | 0.0 |

**C14H21N3O4S (±0.9 kcal/mol)**

| isomer | relative enthalpy (kcal/mol) |
| --- | --- |
| Nc1cc(S(=O)(=O)N[C@H]2CC[C@H]3O[C@@H](CO)CC[C@@H]32)ccn1 | 10.1 |
| CCOc1ncnc(OC(=O)[C@H]2CCCC[C@H](OC)SC2)n1 | 11.0 |
| CC(=O)N[C@H]1CNCC[C@@H](CO)[C@@]1(C)OC(=O)c1ccsn1 | 0.0 |
| COC(=O)[C@H]1CCCC[C@@H]1C/C=C/n1nncc1S(C)(=O)=O | 39.3 |

**C13H18N2S3 (±0.8 kcal/mol)**

| isomer | relative enthalpy (kcal/mol) |
| --- | --- |
| c1cnc(CS[C@H]2C[C@@H]3CCS[C@H]3CCS2)cn1 | 10.1 |
| N[C@]1(CSc2ccccn2)SCC[C@H]2SCC[C@@H]21 | 0.0 |

**C19H32OS4 (±0.3 kcal/mol)**

| isomer | relative enthalpy (kcal/mol) |
| --- | --- |
| CC1(C)CC[C@H]2C[C@H](OC[C@@H]3CS[C@@H]4SCCSC[C@@H]34)CCS[C@@H]21 | 0.0 |
| CC1(C)CC[C@H]2C[C@H](OC[C@H]3CS[C@H]4SCCSC[C@@H]34)CCS[C@@H]21 | 3.5 |
| CC1(C)CC[C@H]2C[C@H](OC[C@H]3CS[C@@H]4SCCSC[C@@H]34)CCS[C@H]21 | 2.5 |
| CC1(C)CC[C@H]2C[C@H](OC[C@@H]3CS[C@H]4SCCSC[C@H]34)CCS[C@@H]21 | 1.0 |

**C4H9NO2SSi (±0.19 kcal/mol)**

| isomer | relative enthalpy (kcal/mol) |
| --- | --- |
| C[S@](=O)[C@H]1C(=O)N[C@H]1[SiH3] | 0.6 |
| C[S@](=O)[C@H]1C(=O)N[C@@H]1[SiH3] | 0.1 |
| C[S@](=O)[C@@H]1C(=O)N[C@@H]1[SiH3] | 0.5 |
| C[S@](=O)[C@@H]1C(=O)N[C@H]1[SiH3] | 0.0 |

**C10H21N3O3 (±0.3 kcal/mol)**

| isomer | relative enthalpy (kcal/mol) |
| --- | --- |
| CN(CNO)[C@]1(C)[C@H](CO)CC[C@@H]1/C=N/O | 2.8 |
| CN(CNO)[C@]1(C)[C@@H](CO)CC[C@H]1/C=N\O | 0.0 |
| CN(CNO)[C@]1(C)[C@@H](CO)CC[C@H]1/C=N/O | 0.1 |
| CN(CNO)[C@]1(C)[C@H](CO)CC[C@H]1/C=N\O | 1.3 |

**C9H14BN3O2 (±0.7 kcal/mol)**

| isomer | relative enthalpy (kcal/mol) |
| --- | --- |
| C#COB(OC(C)C)c1nc[nH]c1CN | 35.2 |
| CCOB(O)[C@H]1c2nncnc2C[C@@H]1C | 0.0 |

**C11H14ClNO (±0.6 kcal/mol)**

| isomer | relative enthalpy (kcal/mol) |
| --- | --- |
| CN(CCc1ccccc1)C(=O)CCl | 12.8 |
| CO/C(CCl)=N/Cc1ccc(C)cc1 | 30.2 |
| Cc1ccc(CNC(=O)CCCl)cc1 | 1.8 |
| Cc1ccc(CC(=O)NCCCl)cc1 | 0.0 |
| Cc1ccc(CC(=O)N(C)CCl)cc1 | 7.5 |
| CCCNC(=O)Cc1ccc(Cl)cc1 | 2.7 |
| O=C(CCCl)NCCc1ccccc1 | 2.0 |
| CO/C(CCc1ccccc1)=N/CCl | 26.9 |